Bonds broken and formed (computed, gas phase, 298.15 K, bond dissociation enthalpies in kJ/mol, ±2 kJ/mol)

CC(=O)COC(=O)CS + ClCl → CC(=O)Cl + O=C(CS)OCCl
Broken: C-C in CC(=O)COC(=O)CS 343.5, Cl-Cl in ClCl 242.0
Formed: C-Cl in CC(=O)Cl 352.4, C-Cl in O=C(CS)OCCl 344.4
ΔH = 585.5 - 696.8 = -111.3 kJ/mol